# Isomers, computed (isolated molecules, 298.15 K)

## C14H20N4O2S2 (±0.9 kcal/mol)

{"isomer": "Cc1scc(CCn2cnnc2)c1S(=O)(=O)C1CCNCC1", "delta_h_relative_to_the_lowest_isomer_listed_kcal_per_mol": 23.1}
{"isomer": "CN(C)CC(C)(C)c1cccc(NS(=O)(=O)c2ncsn2)c1", "delta_h_relative_to_the_lowest_isomer_listed_kcal_per_mol": 24.5}
{"isomer": "C=C[C@@H](CS[C@@H]1C[C@H]2NCOC[C@@H]2CN1)C(=O)c1csnn1", "delta_h_relative_to_the_lowest_isomer_listed_kcal_per_mol": 49.6}
{"isomer": "CN(c1ncccc1NCC(=O)O)[C@@]12NCS[C@@H]1CCCS2", "delta_h_relative_to_the_lowest_isomer_listed_kcal_per_mol": 0.0}

## C6H12O3S (±0.2 kcal/mol)

{"isomer": "OCC[C@@H]1O[C@@H](CO)CS1", "delta_h_relative_to_the_lowest_isomer_listed_kcal_per_mol": 1.2}
{"isomer": "OCC[C@@H]1O[C@H](CO)CS1", "delta_h_relative_to_the_lowest_isomer_listed_kcal_per_mol": 0.0}

## C15H22BrN3 (±0.3 kcal/mol)

{"isomer": "C[C@@H]1CC[C@H]1[C@@H](C)/C(=C\\Br)c1cc2c([nH]1)C[C@@H]2NN", "delta_h_relative_to_the_lowest_isomer_listed_kcal_per_mol": 0.0}
{"isomer": "C[C@@H]1CC[C@@H]1[C@@H](C)/C(=C\\Br)c1cc2c([nH]1)C[C@@H]2NN", "delta_h_relative_to_the_lowest_isomer_listed_kcal_per_mol": 1.0}
{"isomer": "C[C@@H]1CC[C@@H]1[C@H](C)/C(=C\\Br)c1cc2c([nH]1)C[C@H]2NN", "delta_h_relative_to_the_lowest_isomer_listed_kcal_per_mol": 1.0}
{"isomer": "C[C@@H]1CC[C@@H]1[C@@H](C)/C(=C/Br)c1cc2c([nH]1)C[C@@H]2NN", "delta_h_relative_to_the_lowest_isomer_listed_kcal_per_mol": 1.1}

## C16H18ClF3N2O2 (±0.3 kcal/mol)

{"isomer": "Nc1ccnc(C(=O)[C@@]23CCC[C@@H]2[C@](Cl)(OC(F)(F)F)CCC3)c1", "delta_h_relative_to_the_lowest_isomer_listed_kcal_per_mol": 0.1}
{"isomer": "Nc1ccnc(C(=O)[C@@]23CCC[C@@H]2[C@@](Cl)(OC(F)(F)F)CCC3)c1", "delta_h_relative_to_the_lowest_isomer_listed_kcal_per_mol": 0.0}
{"isomer": "Nc1ccnc(C(=O)[C@@]23CCC[C@H]2[C@](Cl)(OC(F)(F)F)CCC3)c1", "delta_h_relative_to_the_lowest_isomer_listed_kcal_per_mol": 7.7}
{"isomer": "Nc1ccnc(C(=O)[C@@]23CCC[C@H]2[C@@](Cl)(OC(F)(F)F)CCC3)c1", "delta_h_relative_to_the_lowest_isomer_listed_kcal_per_mol": 6.5}